Wheel of single atoms of Br and K, K13Br13, computed

Start (Å):
Br (8.29, 3.02, 0.02); K (6.95, 5.58, 0.05); Br (4.59, 7.94, 0.06); K (1.53, 8.68, -0.07); K (-1.44, 8.73, -0.04); K (-4.59, 7.97, 0.06); Br (-6.76, 5.64, 0.08); Br (-8.37, 3.10, -0.11); Br (-9.13, 0.07, 0.04); Br (-8.32, -3.15, -0.04); Br (-6.74, -5.61, -0.06); K (-4.56, -7.91, 0.00); K (-1.48, -8.81, 0.07); Br (1.62, -8.77, 0.04); K (4.56, -7.98, 0.05); Br (6.80, -5.76, 0.01); K (8.27, -3.00, 0.04); K (-6.02, 0.05, -0.05); K (-3.07, 0.03, -0.02); Br (0.05, -0.01, 0.10); Br (3.04, -0.08, -0.04); K (6.13, -0.03, -0.02); K (0.04, -6.16, -0.02); K (0.00, -3.08, -0.01); Br (-0.08, 3.18, 0.11); Br (-0.09, 6.02, -0.04)

Relaxed: K13Br13
Energy released: 475 kcal/mol, ±2%

Heated to 2200 K, 1.5 ps at each temperature: K12Br12 and KBr

---

Wheel of single atoms of Br and K, K15Br11

Start (Å):
K (9.08, 3.40, 0.04); Br (7.40, 6.17, -0.08); K (4.96, 8.64, 0.04); K (1.70, 9.64, 0.02); Br (-1.65, 9.38, -0.08); Br (-5.01, 8.50, 0.04); K (-7.38, 6.21, 0.05); Br (-9.03, 3.35, 0.03); K (-9.92, -0.03, 0.01); K (-9.13, -3.32, -0.08); K (-7.37, -6.16, 0.08); Br (-5.09, -8.68, -0.02); Br (-1.56, -9.59, 0.00); K (1.64, -9.43, 0.01); K (5.03, -8.57, -0.00); Br (7.60, -6.18, 0.07); K (9.12, -3.34, 0.17); K (-6.63, -0.06, -0.05); K (-3.33, 0.07, 0.04); K (0.01, -0.08, 0.08); K (3.37, 0.01, -0.01); Br (6.70, -0.11, -0.04); K (-0.07, -6.61, 0.03); Br (-0.02, -3.29, 0.10); Br (0.10, 3.28, 0.00); Br (0.03, 6.71, 0.01)

Relaxed: K15Br11
Energy released: 1898 kJ/mol, ±2%

Relaxed positions (Å):
K (9.42, 0.26, -1.57); Br (6.86, 1.30, -0.45); K (3.80, 2.00, -0.16); K (-2.18, 2.96, -1.22); Br (-2.92, 5.72, 0.14); Br (-7.34, 4.99, 0.69); K (-7.51, 2.20, -0.68); Br (-5.13, 3.02, -2.75); K (-5.11, -0.11, -3.15); K (-7.39, -2.59, -0.32); K (-4.43, -0.03, 1.33); Br (-2.47, -0.34, -1.39); Br (-4.93, -3.30, 1.70); K (-2.46, -2.67, 3.56); K (2.56, -3.83, 1.57); Br (5.55, -4.69, 1.25); K (8.19, -5.42, 0.03); K (-5.44, 5.91, -1.57); K (-4.70, 4.35, 2.30); K (0.10, -0.27, 0.53); K (6.27, -1.61, 0.71); Br (9.12, -2.61, -0.60); K (-3.02, -3.37, -0.76); Br (-0.48, -3.50, 1.15); Br (3.26, -0.85, 1.09); Br (0.92, 2.37, -0.99)

Heated to 2200 K, 1.5 ps at each temperature: K13Br10, KBr and K